## Bond strengths (computed, gas phase, 298.15 K, machine-learned potential, ±2 kJ/mol)

### CCC=CC(=O)CC

bond	radicals formed	bond dissociation enthalpy (kJ/mol)
C-C	[CH3] (methyl radical) + [CH2]C=CC(=O)CC	303.1
C-H	C[CH]C=CC(=O)CC + [H] (hydrogen atom)	342.8
C-C	CCC=C[C]=O + [CH2]C (ethyl radical)	346.6
C-C	[CH2]C(=O)C=CCC + [CH3] (methyl radical)	352.6
C-H	C[CH]C(=O)C=CCC + [H] (hydrogen atom)	379.8
C-C	[CH]=CCC + CC[C]=O	405.8
C-C	[CH2]C (ethyl radical) + [CH]=CC(=O)CC	421.0
C-H	[CH2]CC(=O)C=CCC + [H] (hydrogen atom)	424.5
C-H	[CH2]CC=CC(=O)CC + [H] (hydrogen atom)	426.0
C-H	CC[C]=CC(=O)CC + [H] (hydrogen atom)	448.0
C-H	CCC=[C]C(=O)CC + [H] (hydrogen atom)	458.6

### CC(=O)NCC#CC[N+](=O)[O-]

bond	radicals formed	bond dissociation enthalpy (kJ/mol)
C-N	[CH2]C#CCNC(C)=O + O=[N+][O-]	191.7
C-H	CC(=O)N[CH]C#CC[N+](=O)[O-] + [H] (hydrogen atom)	343.6
C-N	CC([NH])=O + [CH2]C#CC[N+](=O)[O-]	347.4
C-H	CC(=O)NCC#C[CH][N+](=O)[O-] + [H] (hydrogen atom)	364.6
C-C	[CH3] (methyl radical) + O=[C]NCC#CC[N+](=O)[O-]	372.9
C-N	C[C]=O (acetyl radical) + [NH]CC#CC[N+](=O)[O-]	403.6
C-H	[CH2]C(=O)NCC#CC[N+](=O)[O-] + [H] (hydrogen atom)	412.8
N-H	CC(=O)[N]CC#CC[N+](=O)[O-] + [H] (hydrogen atom)	456.3
C-C	[CH2]NC(C)=O + [C]#CC[N+](=O)[O-]	495.8
C-C	[C]#CCNC(C)=O + [CH2][N+](=O)[O-]	507.5

### COC(=O)N1CCC(Cc2ccccc2)C1

bond	radicals formed	bond dissociation enthalpy (kJ/mol)
C-C	COC(=O)N1C[CH]CC1 + [CH2]c1ccccc1 (benzyl radical)	322.6
C-O	[CH3] (methyl radical) + [O]C(=O)N1CCC(Cc2ccccc2)C1	359.9
C-H	COC(=O)N1CCC([CH]c2ccccc2)C1 + [H] (hydrogen atom)	370.2
C-H	COC(=O)N1[CH]C(Cc2ccccc2)CC1 + [H] (hydrogen atom)	385.9
C-H	COC(=O)N1[CH]CC(Cc2ccccc2)C1 + [H] (hydrogen atom)	386.5
C-N	CO[C]=O + c1ccc(CC2CC[N]C2)cc1	404.2
C-H	COC(=O)N1CC[C](Cc2ccccc2)C1 + [H] (hydrogen atom)	407.1
C-H	[CH2]OC(=O)N1CCC(Cc2ccccc2)C1 + [H] (hydrogen atom)	413.7
C-O	C[O] (methoxy radical) + O=[C]N1CCC(Cc2ccccc2)C1	414.0
C-H	COC(=O)N1C[CH]C(Cc2ccccc2)C1 + [H] (hydrogen atom)	415.3
C-C	[CH2]C1CCN(C(=O)OC)C1 + [c]1ccccc1 (phenyl radical)	431.9
C-H	COC(=O)N1CCC(Cc2[c]cccc2)C1 + [H] (hydrogen atom)	470.5
C-H	COC(=O)N1CCC(Cc2c[c]ccc2)C1 + [H] (hydrogen atom)	470.9
C-H	COC(=O)N1CCC(Cc2cc[c]cc2)C1 + [H] (hydrogen atom)	472.6